Calculated geometry and vibrations (gas phase, Å, at the energy minimum)

**COCS[C@H]1C[C@]2(CO)SCC[C@H]2C[C@@H](CCO)[C@@H]1C, C15H28O3S2**

48
COCS[C@H]1C[C@]2(CO)SCC[C@H]2C[C@@H](CCO)[C@@H]1C
C 1.961 1.065 4.370
O 2.157 1.533 3.049
C 1.253 2.536 2.683
S -0.472 2.028 2.464
C -0.260 0.886 1.044
C 0.009 -0.510 1.619
C 0.298 -1.626 0.594
C -0.938 -2.518 0.396
O -1.296 -3.209 1.573
S 1.639 -2.710 1.266
C 2.560 -2.835 -0.299
C 1.644 -2.265 -1.371
C 0.867 -1.110 -0.740
C -0.172 -0.556 -1.716
C -0.817 0.803 -1.418
C -1.863 1.104 -2.501
C -1.379 0.929 -3.926
O -0.209 1.725 -4.092
C -1.413 0.938 0.005
C -2.294 2.180 0.129
H 2.081 1.881 5.089
H 2.718 0.308 4.549
H 0.968 0.629 4.490
H 1.215 3.331 3.434
H 1.615 2.942 1.741
H 0.645 1.259 0.559
H -0.844 -0.807 2.232
H 0.862 -0.416 2.286
H -1.804 -1.910 0.142
H -0.766 -3.219 -0.426
H -0.534 -3.750 1.811
H 2.829 -3.873 -0.479
H 3.471 -2.246 -0.209
H 0.952 -3.032 -1.723
H 2.217 -1.920 -2.233
H 1.594 -0.326 -0.505
H 0.334 -0.462 -2.678
H -0.960 -1.303 -1.861
H -0.037 1.567 -1.506
H -2.204 2.133 -2.400
H -2.736 0.458 -2.358
H -2.165 1.258 -4.611
H -1.163 -0.119 -4.147
H 0.068 1.670 -5.007
H -2.064 0.077 0.188
H -1.741 3.088 -0.114
H -2.673 2.289 1.142
H -3.154 2.110 -0.534

Vibrational wavenumbers, cm⁻¹: 18, 41, 51, 53, 72, 85, 92, 118, 124, 152, 161, 174, 194, 210, 225, 227, 261, 264, 266, 281, 300, 307, 319, 339, 347, 379, 407, 445, 466, 476, 478, 494, 511, 527, 532, 575, 587, 659, 713, 722, 774, 788, 843, 854, 868, 878, 921, 924, 937, 948, 965, 982, 992, 1012, 1022, 1042, 1059, 1074, 1080, 1099, 1103, 1112, 1125, 1129, 1132, 1143, 1148, 1167, 1184, 1185, 1195, 1211, 1218, 1234, 1247, 1257, 1262, 1280, 1297, 1305, 1314, 1319, 1337, 1342, 1348, 1352, 1364, 1366, 1373, 1382, 1384, 1395, 1401, 1405, 1420, 1429, 1455, 1463, 1478, 1480, 1487, 1493, 1495, 1496, 1497, 1505, 1512, 1521, 1522, 1541, 3006, 3007, 3011, 3011, 3015, 3019, 3020, 3025, 3030, 3041, 3044, 3047, 3049, 3057, 3067, 3074, 3076, 3092, 3105, 3109, 3113, 3121, 3126, 3127, 3132, 3149, 3757, 3860
Zero-point energy: 1111 kJ/mol
Entropy at 298.15 K (vibrations below 60 cm^-1 counted as 60): 648.5 J/(mol K)
Rotational constants (GHz): 0.293, 0.237, 0.167

**COCS[C@H]1C[C@]2(CO)SCC[C@@H]2C[C@@H](CCO)[C@@H]1C, C15H28O3S2**

48
COCS[C@H]1C[C@]2(CO)SCC[C@@H]2C[C@@H](CCO)[C@@H]1C
C 4.199 2.889 0.331
O 3.795 1.710 0.998
C 2.727 1.913 1.879
S 1.148 2.297 1.069
C 0.985 0.848 -0.031
C 1.029 -0.520 0.660
C -0.139 -0.928 1.559
C -0.065 -0.259 2.939
O 1.147 -0.540 3.612
S -0.035 -2.754 1.825
C -1.839 -3.019 1.758
C -2.485 -1.636 1.676
C -1.519 -0.709 0.929
C -1.597 -1.012 -0.572
C -0.749 -0.185 -1.568
C -1.563 0.035 -2.848
C -2.003 -1.257 -3.507
O -0.832 -2.005 -3.818
C -0.219 1.128 -0.964
C 0.225 2.136 -2.024
H 3.391 3.294 -0.281
H 4.515 3.651 1.049
H 5.040 2.619 -0.302
H 2.622 1.006 2.469
H 2.909 2.761 2.547
H 1.879 0.869 -0.660
H 1.953 -0.592 1.234
H 1.118 -1.266 -0.130
H -0.916 -0.577 3.545
H -0.104 0.821 2.820
H 1.174 -1.495 3.739
H -2.159 -3.569 2.639
H -2.060 -3.619 0.878
H -3.448 -1.691 1.166
H -2.673 -1.258 2.680
H -1.812 0.331 1.103
H -2.650 -0.874 -0.836
H -1.382 -2.072 -0.726
H 0.120 -0.774 -1.867
H -0.972 0.585 -3.579
H -2.452 0.633 -2.627
H -2.658 -1.834 -2.849
H -2.562 -1.025 -4.418
H -1.096 -2.818 -4.250
H -1.022 1.592 -0.382
H 0.920 1.669 -2.726
H 0.733 2.975 -1.552
H -0.617 2.530 -2.590

Vibrational wavenumbers, cm⁻¹: 19, 36, 42, 52, 60, 111, 114, 118, 133, 136, 150, 158, 194, 205, 221, 234, 252, 258, 261, 290, 303, 315, 330, 353, 389, 390, 406, 440, 446, 464, 477, 492, 514, 554, 563, 578, 628, 680, 709, 713, 742, 800, 819, 856, 865, 897, 905, 930, 931, 934, 954, 963, 984, 1014, 1030, 1041, 1053, 1063, 1082, 1088, 1092, 1103, 1105, 1126, 1137, 1163, 1173, 1181, 1184, 1189, 1202, 1212, 1218, 1219, 1250, 1260, 1275, 1284, 1291, 1294, 1306, 1309, 1317, 1333, 1350, 1353, 1360, 1368, 1378, 1385, 1394, 1403, 1408, 1410, 1413, 1430, 1454, 1469, 1477, 1485, 1488, 1496, 1496, 1505, 1506, 1511, 1513, 1517, 1520, 1533, 3005, 3006, 3007, 3011, 3015, 3024, 3028, 3031, 3035, 3038, 3048, 3050, 3056, 3063, 3070, 3072, 3072, 3098, 3103, 3105, 3109, 3122, 3125, 3128, 3136, 3146, 3765, 3860
Zero-point energy: 1112 kJ/mol
Entropy at 298.15 K (vibrations below 60 cm^-1 counted as 60): 646.0 J/(mol K)
Rotational constants (GHz): 0.324, 0.240, 0.161

**CC(=O)OCC(=O)NCCC(=O)O, C7H11NO5**

24
CC(=O)OCC(=O)NCCC(=O)O
C -2.418 1.474 2.577
C -2.687 1.293 1.115
O -3.745 1.442 0.566
O -1.566 0.917 0.459
C -1.736 0.694 -0.943
C -0.408 0.354 -1.583
O -0.375 0.043 -2.762
N 0.682 0.442 -0.794
C 1.988 0.073 -1.293
C 2.275 -1.407 -1.108
C 2.309 -1.789 0.344
O 2.166 -1.031 1.270
O 2.526 -3.106 0.514
H -2.162 0.511 3.016
H -1.572 2.141 2.723
H -3.303 1.874 3.057
H -2.140 1.584 -1.422
H -2.429 -0.126 -1.115
H 0.556 0.580 0.193
H 2.734 0.669 -0.771
H 2.016 0.317 -2.352
H 1.517 -2.009 -1.610
H 3.234 -1.679 -1.551
H 2.536 -3.261 1.467

Vibrational wavenumbers, cm⁻¹: 19, 25, 36, 54, 60, 74, 114, 127, 187, 209, 247, 314, 348, 387, 501, 511, 531, 555, 602, 609, 630, 648, 670, 693, 812, 875, 932, 958, 1002, 1013, 1027, 1074, 1087, 1099, 1143, 1179, 1231, 1258, 1273, 1280, 1311, 1344, 1382, 1413, 1417, 1430, 1463, 1480, 1481, 1489, 1491, 1572, 1746, 1806, 1812, 3062, 3067, 3085, 3085, 3110, 3138, 3142, 3145, 3184, 3646, 3770
Zero-point energy: 499 kJ/mol
Entropy at 298.15 K (vibrations below 60 cm^-1 counted as 60): 510.3 J/(mol K)
Rotational constants (GHz): 1.162, 0.402, 0.325

**C=C(CO/C=C/B(O)O)[C@H]1CO1, C7H11BO4**

23
C=C(CO/C=C/B(O)O)[C@H]1CO1
C 0.784 1.732 1.093
C 1.415 0.837 0.336
C 1.229 0.735 -1.154
O 0.091 1.425 -1.636
C -1.102 0.806 -1.476
C -1.360 -0.356 -0.858
B -2.808 -0.892 -0.823
O -3.815 -0.170 -1.400
O -3.150 -2.080 -0.230
C 2.370 -0.155 0.892
C 2.111 -0.852 2.148
O 1.891 -1.513 0.897
H 0.083 2.430 0.660
H 0.956 1.778 2.158
H 1.179 -0.317 -1.447
H 2.080 1.186 -1.665
H -1.888 1.389 -1.937
H -0.556 -0.901 -0.378
H -4.659 -0.615 -1.312
H -2.400 -2.538 0.148
H 3.400 -0.076 0.559
H 2.940 -1.239 2.725
H 1.210 -0.616 2.698

Vibrational wavenumbers, cm⁻¹: 23, 47, 56, 79, 130, 148, 182, 236, 257, 295, 345, 396, 428, 488, 505, 531, 549, 558, 627, 664, 731, 821, 846, 860, 886, 905, 945, 972, 994, 1003, 1017, 1035, 1042, 1062, 1106, 1160, 1169, 1182, 1243, 1282, 1289, 1312, 1369, 1402, 1414, 1417, 1434, 1464, 1503, 1530, 1663, 1713, 3037, 3089, 3118, 3122, 3156, 3160, 3204, 3216, 3250, 3869, 3892
Zero-point energy: 481 kJ/mol
Entropy at 298.15 K (vibrations below 60 cm^-1 counted as 60): 468.4 J/(mol K)
Rotational constants (GHz): 1.376, 0.512, 0.418

**C=C(CO/C=C\B(O)O)[C@H]1CO1, C7H11BO4**

23
C=C(CO/C=C\B(O)O)[C@H]1CO1
C -3.149 -0.380 -0.118
C -1.881 -0.610 0.218
C -0.909 -1.261 -0.710
O 0.237 -0.412 -0.797
C 1.296 -0.918 -1.494
C 2.499 -0.337 -1.446
B 2.826 0.911 -0.573
O 1.898 1.523 0.220
O 4.097 1.402 -0.596
C -1.333 -0.248 1.551
C -1.144 1.154 1.941
O -2.223 0.376 2.466
H -3.834 0.053 0.596
H -3.516 -0.627 -1.104
H -1.348 -1.401 -1.700
H -0.597 -2.234 -0.318
H 1.069 -1.799 -2.086
H 3.266 -0.793 -2.056
H 1.047 1.082 0.139
H 4.184 2.167 -0.023
H -0.670 -0.982 2.000
H -1.443 1.924 1.240
H -0.372 1.413 2.652

Vibrational wavenumbers, cm⁻¹: 19, 34, 54, 76, 95, 121, 177, 245, 268, 297, 320, 347, 395, 442, 537, 567, 633, 672, 692, 696, 746, 781, 788, 816, 883, 925, 951, 965, 982, 1016, 1026, 1035, 1054, 1103, 1114, 1131, 1162, 1174, 1244, 1251, 1281, 1296, 1337, 1393, 1423, 1444, 1456, 1468, 1513, 1525, 1672, 1711, 3013, 3078, 3114, 3121, 3147, 3156, 3195, 3217, 3253, 3787, 3857
Zero-point energy: 480 kJ/mol
Entropy at 298.15 K (vibrations below 60 cm^-1 counted as 60): 472.1 J/(mol K)
Rotational constants (GHz): 1.627, 0.504, 0.403

**NC[C@H]1CC[C@H]2CCN(C(=O)c3cnsc3)[C@H]2C1, C13H19N3OS**

37
NC[C@H]1CC[C@H]2CCN(C(=O)c3cnsc3)[C@H]2C1
N -4.329 -1.623 -1.410
C -3.177 -1.465 -0.533
C -1.958 -0.750 -1.115
C -2.251 0.701 -1.478
C -1.032 1.368 -2.106
C 0.229 1.248 -1.258
C 0.296 2.125 -0.007
C 1.477 1.529 0.755
N 1.448 0.114 0.374
C 2.110 -0.920 0.942
O 1.929 -2.077 0.575
C 3.069 -0.662 2.053
C 3.375 -1.709 2.970
N 4.268 -1.444 3.899
S 4.809 0.097 3.695
C 3.828 0.443 2.355
C 0.466 -0.151 -0.684
C -0.803 -0.790 -0.121
H -4.682 -0.725 -1.711
H -4.070 -2.132 -2.245
H -2.874 -2.459 -0.200
H -3.507 -0.927 0.360
H -1.657 -1.283 -2.027
H -3.088 0.766 -2.176
H -2.555 1.233 -0.570
H -0.844 0.895 -3.074
H -1.232 2.422 -2.310
H 1.093 1.501 -1.879
H 0.449 3.177 -0.237
H -0.620 2.034 0.577
H 1.399 1.648 1.835
H 2.406 1.997 0.420
H 2.916 -2.685 2.930
H 3.875 1.395 1.857
H 0.909 -0.825 -1.418
H -1.103 -0.252 0.785
H -0.572 -1.813 0.177

Vibrational wavenumbers, cm⁻¹: 27, 34, 66, 90, 92, 120, 158, 176, 186, 211, 222, 246, 276, 287, 314, 357, 403, 415, 436, 458, 493, 532, 570, 584, 626, 642, 677, 751, 764, 788, 799, 814, 820, 846, 861, 877, 897, 904, 927, 932, 943, 966, 994, 1005, 1012, 1031, 1065, 1089, 1104, 1121, 1138, 1145, 1154, 1155, 1189, 1214, 1230, 1238, 1251, 1265, 1286, 1290, 1310, 1326, 1338, 1345, 1361, 1367, 1377, 1382, 1390, 1398, 1402, 1406, 1408, 1412, 1469, 1489, 1492, 1496, 1500, 1514, 1531, 1564, 1664, 1684, 2982, 3012, 3016, 3019, 3021, 3028, 3031, 3064, 3067, 3073, 3076, 3077, 3094, 3099, 3119, 3226, 3264, 3504, 3592
Zero-point energy: 829 kJ/mol
Entropy at 298.15 K (vibrations below 60 cm^-1 counted as 60): 541.4 J/(mol K)
Rotational constants (GHz): 0.918, 0.174, 0.155